Bond dissociation enthalpies of CC(=O)NC(C)C(=O)O, calculated (isolated molecules, 298.15 K, ±0.5 kcal/mol)

bond,radicals formed,bond dissociation enthalpy (kcal/mol)
C-C,[CH3] + CC(N[C]=O)C(=O)O,89.0
C-N,C[C]=O + CC([NH])C(=O)O,97.6
C-N,CC([NH])=O + C[CH]C(=O)O,89.3
C-C,CC(=O)N[CH]C(=O)O + [CH3],74.4
C-C,C[CH]NC(C)=O + O=[C]O,86.3
C-O,CC(=O)NC(C)[C]=O + [OH],110.4
C-H,[CH2]C(=O)NC(C)C(=O)O + [H],98.3
N-H,CC(=O)[N]C(C)C(=O)O + [H],109.1
C-H,C[C](NC(C)=O)C(=O)O + [H],83.5
C-H,[CH2]C(NC(C)=O)C(=O)O + [H],103.4
O-H,CC(=O)NC(C)C([O])=O + [H],111.3